Calculated geometry and vibrations of C=CO[C@@H](/C=C/S(C)(=O)=O)CCl, C7H11ClO3S (gas phase, Å, at the energy minimum)

23
C=CO[C@@H](/C=C/S(C)(=O)=O)CCl C7H11ClO3S
H -0.0600 -0.2651 3.5739
H -1.3720 -2.2267 3.0510
H 0.5350 -0.9932 -1.4170
H -1.7236 2.8425 -1.4044
O -3.1229 0.4175 -1.2820
C 0.3447 -0.4885 -0.4758
C -1.4873 2.1884 -2.2392
H -0.6442 -2.3395 1.3561
H 1.4168 -1.8197 0.7859
H -0.4516 2.2955 -2.5478
C -0.7059 0.3167 -0.3807
C 0.0316 -0.7662 2.6219
C -0.6874 -1.8430 2.3124
H -2.1621 2.3798 -3.0708
H -0.9801 0.8499 0.5187
S -1.7749 0.5150 -1.7574
H 3.3869 -0.4091 1.0971
O 0.9584 -0.1263 1.8539
C 2.7061 -0.2320 0.2707
C 1.3198 -0.7371 0.6343
O -1.3155 -0.3372 -2.8152
H 3.0648 -0.7366 -0.6219
Cl 2.7237 1.5150 -0.0635

Frequencies (harmonic, cm-1): 28, 47, 75, 92, 104, 117, 173, 208, 219, 237, 246, 294, 312, 343, 423, 490, 505, 543, 616, 661, 707, 733, 760, 815, 843, 849, 896, 932, 976, 984, 987, 990, 994, 1069, 1097, 1175, 1218, 1228, 1246, 1301, 1309, 1350, 1353, 1363, 1377, 1384, 1448, 1460, 1463, 1476, 1681, 1700, 3000, 3060, 3096, 3163, 3165, 3166, 3177, 3181, 3208, 3215, 3275
Zero-point energy: 464.2 kJ/mol
Entropy at 298.15 K (vibrations below 60 cm^-1 counted as 60): 490.6 J/(mol K)
Rotational constants (GHz): 0.897, 0.472, 0.355